Calculated positions (Å), a relaxed molecule. Atoms in no particular order

C1: at (0.838, 0.689, 1.778)
H2: at (-0.834, -0.569, 1.570)
H3: at (-2.227, -0.816, -0.228)
C4: at (-1.355, -0.821, -0.878)
H5: at (0.686, -1.260, 0.980)
H6: at (-1.655, -0.469, -1.864)
H7: at (1.563, 0.802, -0.831)
C8: at (0.063, -0.356, 0.984)
C9: at (0.816, 0.117, -1.230)
O10: at (1.657, 0.375, 2.602)
H11: at (0.503, 0.481, -2.206)
H12: at (-0.416, 2.099, 0.489)
N13: at (-0.336, 0.066, -0.341)
S14: at (0.414, 2.390, 1.506)
H15: at (1.279, -0.872, -1.354)
H16: at (-0.996, -1.856, -0.976)

Bonds of each atom but hydrogen, with their lengths:
C1: C8 1.524, O10 1.203, S14 1.774
C4: H3 1.088, H6 1.089, N13 1.454, H16 1.100
C8: C1 1.524, H2 1.092, H5 1.098, N13 1.447
C9: H7 1.089, H11 1.088, N13 1.456, H15 1.099
O10: C1 1.203
N13: C4 1.454, C8 1.447, C9 1.456
S14: C1 1.774, H12 1.345

Double bond: C1=O10

SMILES: CN(C)CC(=O)S

Atoms in the order of the SMILES: C4, N13, C9, C8, C1, O10, S14